# Calculated bond dissociation enthalpies of CC(O)=C[SiH3] (gas phase, 298.15 K, some bonds left out, ±0.4 kcal/mol)

bond: radicals formed | bond dissociation enthalpy (kcal/mol)
C-O: C[C]=C[SiH3] + hydroxyl radical, [OH] | 109.7
C-C: methyl radical, [CH3] + O[C]=C[SiH3] | 101.6
C-Si: [CH]=C(C)O + [SiH3] | 101.5
C-H: [CH2]C(O)=C[SiH3] + hydrogen atom, [H] | 90.6
Si-H: CC(O)=C[SiH2] + hydrogen atom, [H] | 89.6